**Dissociation curves, computed (isolated molecules, molecules kept rigid in the shapes that they have in contact, zero with the same shapes far apart, machine-learned potential, ±0.1 kcal/mol)**

C=C and C1CCOC1, C···C

| distance (Å) | energy (kcal/mol) |
| --- | --- |
| 3.14 | -1.0 |
| 3.34 | -2.4 |
| 3.54 | -2.7 |
| 3.74 | -2.5 |
| 3.94 | -2.2 |
| 4.24 | -1.6 |
| 4.54 | -1.2 |
| 5.04 | -0.7 |
| 5.54 | -0.4 |
| 6.54 | -0.2 |
| 7.54 | -0.1 |
| 9.54 | 0.0 |

C=C(C)[SiH2]OC and c1ccccc1, Si···C

| distance (Å) | energy (kcal/mol) |
| --- | --- |
| 3.44 | -1.8 |
| 3.64 | -3.3 |
| 3.84 | -3.7 |
| 4.04 | -3.5 |
| 4.24 | -3.1 |
| 4.54 | -2.4 |
| 4.84 | -1.8 |
| 5.34 | -1.1 |
| 5.84 | -0.7 |
| 6.84 | -0.3 |
| 7.84 | -0.1 |
| 9.84 | 0.0 |

COC1CC1 and F, O···H

| distance (Å) | energy (kcal/mol) |
| --- | --- |
| 1.25 | -0.8 |
| 1.45 | -9.2 |
| 1.65 | -10.9 |
| 1.85 | -10.0 |
| 2.05 | -8.5 |
| 2.35 | -6.1 |
| 2.65 | -4.3 |
| 3.15 | -2.4 |
| 3.65 | -1.4 |
| 4.65 | -0.6 |
| 5.65 | -0.3 |
| 7.65 | -0.1 |

C[N+](C)(C)C and Cl, H···Cl

| distance (Å) | energy (kcal/mol) |
| --- | --- |
| 2.48 | -3.2 |
| 2.68 | -4.0 |
| 2.88 | -4.3 |
| 3.08 | -4.1 |
| 3.28 | -3.8 |
| 3.58 | -3.3 |
| 3.88 | -2.8 |
| 4.38 | -2.1 |
| 4.88 | -1.7 |
| 5.88 | -1.1 |
| 6.88 | -0.8 |
| 8.88 | -0.5 |

C[P@@H]S(C)(=O)=O and Fc1ccccc1, S···C

| distance (Å) | energy (kcal/mol) |
| --- | --- |
| 3.21 | -2.9 |
| 3.41 | -5.0 |
| 3.61 | -5.5 |
| 3.81 | -5.3 |
| 4.01 | -4.7 |
| 4.31 | -3.7 |
| 4.61 | -2.8 |
| 5.11 | -1.7 |
| 5.61 | -1.1 |
| 6.61 | -0.5 |
| 7.61 | -0.3 |
| 9.61 | -0.1 |

Fc1ccccc1 and [SiH4], C···Si

| distance (Å) | energy (kcal/mol) |
| --- | --- |
| 3.21 | -1.0 |
| 3.41 | -2.0 |
| 3.61 | -2.3 |
| 3.81 | -2.1 |
| 4.01 | -1.8 |
| 4.31 | -1.4 |
| 4.61 | -1.0 |
| 5.11 | -0.6 |
| 5.61 | -0.3 |
| 6.61 | -0.1 |
| 7.61 | -0.1 |
| 9.61 | 0.0 |